Calculated conformers (isolated molecules, atoms numbered as in the SMILES, hydrogens last, machine-learned potential, ±0.1 kcal/mol)

CC(=O)O[C@H](CCO)COC(F)(F)F

| conformer | shape | ΔE (kcal/mol) |
| --- | --- | --- |
| 1 | C1-C2-O4-C5 -176°; C2-O4-C5-C6 -97°; O4-C5-C6-C7 64°; C5-C6-C7-O8 61°; C6-C7-O8-H23 -80°; hydrogen bond O8-H···O3 2.01 Å | 0.00 |
| 2 | C1-C2-O4-C5 -179°; C2-O4-C5-C6 -99°; O4-C5-C6-C7 86°; C5-C6-C7-O8 -69°; C6-C7-O8-H23 82°; hydrogen bond O8-H···O3 2.00 Å | 2.21 |
| 3 | C1-C2-O4-C5 178°; C2-O4-C5-C6 -156°; O4-C5-C6-C7 58°; C5-C6-C7-O8 -79°; C6-C7-O8-H23 48° | 2.45 |
| 4 | C1-C2-O4-C5 -178°; C2-O4-C5-C6 -161°; O4-C5-C6-C7 64°; C5-C6-C7-O8 60°; C6-C7-O8-H23 -177° | 2.68 |
| 5 | C1-C2-O4-C5 178°; C2-O4-C5-C6 -155°; O4-C5-C6-C7 66°; C5-C6-C7-O8 178°; C6-C7-O8-H23 176° | 3.19 |

CC(=O)NCN(C=O)Cc1ccc([N+](=O)[O-])cc1

| conformer | shape | ΔE (kcal/mol) |
| --- | --- | --- |
| 1 | C1-C2-N4-C5 178°; C2-N4-C5-N6 -85°; N4-C5-N6-C7 -73°; C5-N6-C7-O8 -3°; C5-N6-C9-C10 64° | 0.00 |
| 2 | C1-C2-N4-C5 174°; C2-N4-C5-N6 -95°; N4-C5-N6-C7 -111°; C5-N6-C7-O8 177°; C5-N6-C9-C10 -86° | 0.58 |
| 3 | C1-C2-N4-C5 -179°; C2-N4-C5-N6 97°; N4-C5-N6-C7 111°; C5-N6-C7-O8 176°; C5-N6-C9-C10 -79° | 1.00 |
| 4 | C1-C2-N4-C5 -171°; C2-N4-C5-N6 69°; N4-C5-N6-C7 -101°; C5-N6-C7-O8 172°; C5-N6-C9-C10 -74° | 1.18 |
| 5 | C1-C2-N4-C5 179°; C2-N4-C5-N6 -80°; N4-C5-N6-C7 106°; C5-N6-C7-O8 178°; C5-N6-C9-C10 -75° | 2.87 |

CC(C)C[C@H](C)[C@H]1CCNC[C@H]1[C@@H](OCO)OC(F)(F)F

| conformer | shape | ΔE (kcal/mol) |
| --- | --- | --- |
| 1 | C1-C2-C4-C5 179°; C2-C4-C5-C6 -54°; C4-C5-C7-C8 90°; C11-C12-C13-O14 -170°; C12-C13-O14-C15 -176°; C5 on C7 equatorial; C13 on C12 axial | 0.00 |
| 2 | C1-C2-C4-C5 -177°; C2-C4-C5-C6 -57°; C4-C5-C7-C8 168°; C11-C12-C13-O14 89°; C12-C13-O14-C15 -138°; C5 on C7 equatorial; C13 on C12 axial | 1.10 |
| 3 | C1-C2-C4-C5 68°; C2-C4-C5-C6 -142°; C4-C5-C7-C8 90°; C11-C12-C13-O14 -173°; C12-C13-O14-C15 -174°; C5 on C7 equatorial; C13 on C12 axial | 1.38 |
| 4 | C1-C2-C4-C5 -72°; C2-C4-C5-C6 -78°; C4-C5-C7-C8 -44°; C11-C12-C13-O14 179°; C12-C13-O14-C15 -151°; C5 on C7 equatorial; C13 on C12 axial | 1.87 |
| 5 | C1-C2-C4-C5 -45°; C2-C4-C5-C6 -60°; C4-C5-C7-C8 -174°; C11-C12-C13-O14 178°; C12-C13-O14-C15 -124°; C5 on C7 equatorial; C13 on C12 axial | 2.71 |

CC(C)C[C@H](C)[C@H]1CCNC[C@@H]1[C@H](OCO)OC(F)(F)F

| conformer | shape | ΔE (kcal/mol) |
| --- | --- | --- |
| 1 | C1-C2-C4-C5 180°; C2-C4-C5-C6 180°; C4-C5-C7-C8 60°; C11-C12-C13-O14 -80°; C12-C13-O14-C15 176°; C5 on C7 equatorial; C13 on C12 equatorial | 0.00 |
| 2 | C1-C2-C4-C5 174°; C2-C4-C5-C6 81°; C4-C5-C7-C8 180°; C11-C12-C13-O14 178°; C12-C13-O14-C15 173°; C5 on C7 axial; C13 on C12 axial | 3.81 |
| 3 | C1-C2-C4-C5 -179°; C2-C4-C5-C6 -61°; C4-C5-C7-C8 169°; C11-C12-C13-O14 -70°; C12-C13-O14-C15 176° | 4.88 |
| 4 | C1-C2-C4-C5 -85°; C2-C4-C5-C6 -174°; C4-C5-C7-C8 61°; C11-C12-C13-O14 -68°; C12-C13-O14-C15 166° | 6.16 |
| 5 | C1-C2-C4-C5 180°; C2-C4-C5-C6 -60°; C4-C5-C7-C8 67°; C11-C12-C13-O14 -69°; C12-C13-O14-C15 168°; C5 on C7 axial; C13 on C12 axial | 6.35 |

CCCN(C=O)CCC(=O)O

| conformer | shape | ΔE (kcal/mol) |
| --- | --- | --- |
| 1 | C1-C2-C3-N4 -178°; C2-C3-N4-C5 -99°; C3-N4-C5-O6 174°; C3-N4-C7-C8 114°; N4-C7-C8-C9 -69° | 0.00 |
| 2 | C1-C2-C3-N4 61°; C2-C3-N4-C5 -119°; C3-N4-C5-O6 -170°; C3-N4-C7-C8 -126°; N4-C7-C8-C9 78° | 0.99 |
| 3 | C1-C2-C3-N4 63°; C2-C3-N4-C5 -108°; C3-N4-C5-O6 -178°; C3-N4-C7-C8 100°; N4-C7-C8-C9 -175° | 1.31 |
| 4 | C1-C2-C3-N4 -177°; C2-C3-N4-C5 -105°; C3-N4-C5-O6 -178°; C3-N4-C7-C8 100°; N4-C7-C8-C9 -176° | 1.64 |
| 5 | C1-C2-C3-N4 60°; C2-C3-N4-C5 77°; C3-N4-C5-O6 0°; C3-N4-C7-C8 -74°; N4-C7-C8-C9 -70° | 1.75 |

OC[C@H]1CO[C@@H](S)C1

| conformer | shape | ΔE (kcal/mol) |
| --- | --- | --- |
| 1 | H9-O1-C2-C3 -175°; O1-C2-C3-C4 61°; O5-C6-S7-H16 -58° | 0.00 |
| 2 | H9-O1-C2-C3 -171°; O1-C2-C3-C4 69°; O5-C6-S7-H16 -61° | 1.41 |
| 3 | H9-O1-C2-C3 170°; O1-C2-C3-C4 -176°; O5-C6-S7-H16 -61° | 1.57 |
| 4 | H9-O1-C2-C3 96°; O1-C2-C3-C4 -161°; O5-C6-S7-H16 -52° | 1.83 |
| 5 | H9-O1-C2-C3 69°; O1-C2-C3-C4 65°; O5-C6-S7-H16 -60° | 2.01 |